**Calculated conformers (gas phase, atoms numbered as in the SMILES, hydrogens last, machine-learned potential, ±0.1 kcal/mol)**

C=CN(C[C@H]1CCC[C@H](C#N)[C@H]1OCC)[C@@H](O)[C@H]1SCC[C@@H]1C=O

| conformer | shape | relative energy (kcal/mol) |
| --- | --- | --- |
| 1 | C1-C2-N3-C4 165°; C2-N3-C4-C5 -72°; N3-C4-C5-C6 159°; C9-C12-O13-C14 -71°; C12-O13-C14-C15 -168°; C4 on C5 equatorial; C10 on C9 axial; O13 on C12 axial | 0.00 |
| 2 | C1-C2-N3-C4 -6°; C2-N3-C4-C5 82°; N3-C4-C5-C6 69°; C9-C12-O13-C14 -87°; C12-O13-C14-C15 179°; C4 on C5 equatorial; C10 on C9 axial; O13 on C12 axial | 2.04 |
| 3 | C1-C2-N3-C4 -5°; C2-N3-C4-C5 85°; N3-C4-C5-C6 74°; C9-C12-O13-C14 -147°; C12-O13-C14-C15 -179°; C4 on C5 axial; C10 on C9 equatorial; O13 on C12 equatorial | 2.52 |
| 4 | C1-C2-N3-C4 20°; C2-N3-C4-C5 -110°; N3-C4-C5-C6 -63°; C9-C12-O13-C14 -79°; C12-O13-C14-C15 -174°; C4 on C5 equatorial; C10 on C9 axial; O13 on C12 axial | 3.51 |
| 5 | C1-C2-N3-C4 14°; C2-N3-C4-C5 -113°; N3-C4-C5-C6 75°; C9-C12-O13-C14 -145°; C12-O13-C14-C15 83°; C4 on C5 axial; C10 on C9 equatorial; O13 on C12 equatorial | 4.18 |

C[C@H](C[Si](C)(C)C)c1cnc(CCn2nnc(Br)n2)n1C

| conformer | shape | relative energy (kcal/mol) |
| --- | --- | --- |
| 1 | C1-C2-C3-Si4 179°; C2-C3-Si4-C5 -48°; C1-C2-C8-C9 -115°; N10-C11-C12-C13 -53°; C11-C12-C13-N14 -68° | 0.00 |
| 2 | C1-C2-C3-Si4 -69°; C2-C3-Si4-C5 -70°; C1-C2-C8-C9 21°; N10-C11-C12-C13 95°; C11-C12-C13-N14 71° | 1.13 |
| 3 | C1-C2-C3-Si4 167°; C2-C3-Si4-C5 180°; C1-C2-C8-C9 79°; N10-C11-C12-C13 -84°; C11-C12-C13-N14 -64° | 1.24 |
| 4 | C1-C2-C3-Si4 169°; C2-C3-Si4-C5 -177°; C1-C2-C8-C9 72°; N10-C11-C12-C13 5°; C11-C12-C13-N14 179° | 2.42 |
| 5 | C1-C2-C3-Si4 166°; C2-C3-Si4-C5 61°; C1-C2-C8-C9 80°; N10-C11-C12-C13 0°; C11-C12-C13-N14 -179° | 2.43 |

O/C=C/c1cccc(OC(F)(F)F)c1

| conformer | shape | relative energy (kcal/mol) |
| --- | --- | --- |
| 1 | H15-O1-C2-C3 -1°; C2-C3-C4-C5 -17°; C7-C8-O9-C10 1°; C8-O9-C10-F11 61° | 0.00 |
| 2 | H15-O1-C2-C3 -1°; C2-C3-C4-C5 158°; C7-C8-O9-C10 179°; C8-O9-C10-F11 179° | 0.01 |
| 3 | H15-O1-C2-C3 2°; C2-C3-C4-C5 -162°; C7-C8-O9-C10 -2°; C8-O9-C10-F11 -179° | 0.02 |
| 4 | H15-O1-C2-C3 2°; C2-C3-C4-C5 22°; C7-C8-O9-C10 -176°; C8-O9-C10-F11 -63° | 0.08 |
| 5 | H15-O1-C2-C3 -177°; C2-C3-C4-C5 -159°; C7-C8-O9-C10 -179°; C8-O9-C10-F11 -60° | 0.84 |

O/C=C\c1cccc(OC(F)(F)F)c1

| conformer | shape | relative energy (kcal/mol) |
| --- | --- | --- |
| 1 | H15-O1-C2-C3 -6°; C2-C3-C4-C5 140°; C7-C8-O9-C10 -96°; C8-O9-C10-F11 -60° | 0.00 |
| 2 | H15-O1-C2-C3 6°; C2-C3-C4-C5 -140°; C7-C8-O9-C10 178°; C8-O9-C10-F11 -59° | 0.51 |
| 3 | H15-O1-C2-C3 5°; C2-C3-C4-C5 41°; C7-C8-O9-C10 -174°; C8-O9-C10-F11 177° | 0.52 |
| 4 | H15-O1-C2-C3 -5°; C2-C3-C4-C5 -41°; C7-C8-O9-C10 0°; C8-O9-C10-F11 -180° | 0.53 |
| 5 | H15-O1-C2-C3 5°; C2-C3-C4-C5 -139°; C7-C8-O9-C10 -1°; C8-O9-C10-F11 61° | 0.60 |

O=C(OCS)OCc1ccc(F)cc1

| conformer | shape | relative energy (kcal/mol) |
| --- | --- | --- |
| 1 | O1-C2-O3-C4 3°; C2-O3-C4-S5 77°; O3-C4-S5-H17 -79°; O1-C2-O6-C7 -3°; C2-O6-C7-C8 -81° | 0.00 |
| 2 | O1-C2-O3-C4 -2°; C2-O3-C4-S5 -77°; O3-C4-S5-H17 80°; O1-C2-O6-C7 1°; C2-O6-C7-C8 178° | 0.98 |
| 3 | O1-C2-O3-C4 0°; C2-O3-C4-S5 -177°; O3-C4-S5-H17 -75°; O1-C2-O6-C7 -4°; C2-O6-C7-C8 -82° | 2.36 |
| 4 | O1-C2-O3-C4 -1°; C2-O3-C4-S5 173°; O3-C4-S5-H17 74°; O1-C2-O6-C7 -4°; C2-O6-C7-C8 -82° | 2.38 |
| 5 | O1-C2-O3-C4 2°; C2-O3-C4-S5 -175°; O3-C4-S5-H17 -73°; O1-C2-O6-C7 1°; C2-O6-C7-C8 -178° | 3.47 |

S/C=C(/CCl)C1CC1

| conformer | shape | relative energy (kcal/mol) |
| --- | --- | --- |
| 1 | H9-S1-C2-C3 -2°; C2-C3-C4-Cl5 -114°; C2-C3-C6-C7 -62° | 0.00 |
| 2 | H9-S1-C2-C3 -179°; C2-C3-C4-Cl5 -115°; C2-C3-C6-C7 -57° | 0.11 |
| 3 | H9-S1-C2-C3 -15°; C2-C3-C4-Cl5 -104°; C2-C3-C6-C7 167° | 0.14 |
| 4 | H9-S1-C2-C3 177°; C2-C3-C4-Cl5 -98°; C2-C3-C6-C7 143° | 0.80 |